Isomers of C11H20N4O3S3 (computed, isolated molecules, 298.15 K, ±0.3 kcal/mol):

| isomer | enthalpy above the lowest of these (kcal/mol) |
| --- | --- |
| CC[C@@H]1S[C@@]2(S(N)(=O)=O)[C@H](CCO)CS[C@@]2(C#N)N1CN | 4.8 |
| CC[C@@H]1S[C@@]2(S(N)(=O)=O)[C@H](CCO)CS[C@]2(C#N)N1CN | 16.8 |
| CC[C@@H]1S[C@@]2(S(N)(=O)=O)[C@@H](CCO)CS[C@@]2(C#N)N1CN | 0.0 |
| CC[C@@H]1S[C@@]2(S(N)(=O)=O)[C@@H](CCO)CS[C@]2(C#N)N1CN | 15.4 |